# Calculated conformers (isolated molecules, atoms numbered as in the SMILES, hydrogens last, ±0.1 kcal/mol)

## CC(=O)NCNC(=O)c1cnnc(Cl)n1

{"conformer": "1", "shape": "C1-C2-N4-C5 175°; C2-N4-C5-N6 -71°; N4-C5-N6-C7 -74°; C5-N6-C7-O8 -5°; N6-C7-C9-C10 176°", "relative_energy_kcal_per_mol": 0.00}
{"conformer": "2", "shape": "C1-C2-N4-C5 175°; C2-N4-C5-N6 -70°; N4-C5-N6-C7 -76°; C5-N6-C7-O8 -6°; N6-C7-C9-C10 176°", "relative_energy_kcal_per_mol": 0.01}
{"conformer": "3", "shape": "C1-C2-N4-C5 -172°; C2-N4-C5-N6 71°; N4-C5-N6-C7 72°; C5-N6-C7-O8 6°; N6-C7-C9-C10 -178°", "relative_energy_kcal_per_mol": 0.02}
{"conformer": "4", "shape": "C1-C2-N4-C5 -172°; C2-N4-C5-N6 70°; N4-C5-N6-C7 75°; C5-N6-C7-O8 6°; N6-C7-C9-C10 -177°", "relative_energy_kcal_per_mol": 0.03}
{"conformer": "5", "shape": "C1-C2-N4-C5 -15°; C2-N4-C5-N6 -77°; N4-C5-N6-C7 -70°; C5-N6-C7-O8 -3°; N6-C7-C9-C10 178°", "relative_energy_kcal_per_mol": 4.63}

## COc1ccc(/C=C/C(=O)OCN(C)C)cc1

{"conformer": "1", "shape": "C1-O2-C3-C4 -179°; C5-C6-C7-C8 4°; C7-C8-C9-O10 0°; C8-C9-O11-C12 -180°; C9-O11-C12-N13 180°", "relative_energy_kcal_per_mol": 0.00}
{"conformer": "2", "shape": "C1-O2-C3-C4 -180°; C5-C6-C7-C8 -177°; C7-C8-C9-O10 1°; C8-C9-O11-C12 179°; C9-O11-C12-N13 -178°", "relative_energy_kcal_per_mol": 0.27}
{"conformer": "3", "shape": "C1-O2-C3-C4 0°; C5-C6-C7-C8 -175°; C7-C8-C9-O10 -179°; C8-C9-O11-C12 180°; C9-O11-C12-N13 -179°", "relative_energy_kcal_per_mol": 0.54}
{"conformer": "4", "shape": "C1-O2-C3-C4 0°; C5-C6-C7-C8 -3°; C7-C8-C9-O10 179°; C8-C9-O11-C12 179°; C9-O11-C12-N13 180°", "relative_energy_kcal_per_mol": 0.70}

## COc1ccc(/C=C\C(=O)OCN(C)C)cc1

{"conformer": "1", "shape": "C1-O2-C3-C4 1°; C5-C6-C7-C8 4°; C7-C8-C9-O10 -4°; C8-C9-O11-C12 -178°; C9-O11-C12-N13 100°", "relative_energy_kcal_per_mol": 0.00}
{"conformer": "2", "shape": "C1-O2-C3-C4 -179°; C5-C6-C7-C8 -179°; C7-C8-C9-O10 1°; C8-C9-O11-C12 180°; C9-O11-C12-N13 -179°", "relative_energy_kcal_per_mol": 0.33}
{"conformer": "3", "shape": "C1-O2-C3-C4 0°; C5-C6-C7-C8 -141°; C7-C8-C9-O10 -138°; C8-C9-O11-C12 -177°; C9-O11-C12-N13 -179°", "relative_energy_kcal_per_mol": 0.53}
{"conformer": "4", "shape": "C1-O2-C3-C4 -1°; C5-C6-C7-C8 -128°; C7-C8-C9-O10 174°; C8-C9-O11-C12 172°; C9-O11-C12-N13 179°", "relative_energy_kcal_per_mol": 1.20}

## CO[C@](O)(CS)C(F)(F)F

{"conformer": "1", "shape": "C1-O2-C3-O4 -52°; O2-C3-O4-H14 -78°; O2-C3-C5-S6 70°; C3-C5-S6-H17 -63°; O2-C3-C7-F8 49°", "relative_energy_kcal_per_mol": 0.00}
{"conformer": "2", "shape": "C1-O2-C3-O4 -52°; O2-C3-O4-H14 -137°; O2-C3-C5-S6 152°; C3-C5-S6-H17 73°; O2-C3-C7-F8 50°", "relative_energy_kcal_per_mol": 2.85}
{"conformer": "3", "shape": "C1-O2-C3-O4 43°; O2-C3-O4-H14 -149°; O2-C3-C5-S6 159°; C3-C5-S6-H17 72°; O2-C3-C7-F8 59°", "relative_energy_kcal_per_mol": 3.37}
{"conformer": "4", "shape": "C1-O2-C3-O4 60°; O2-C3-O4-H14 61°; O2-C3-C5-S6 -55°; C3-C5-S6-H17 42°; O2-C3-C7-F8 -73°", "relative_energy_kcal_per_mol": 3.50}
{"conformer": "5", "shape": "C1-O2-C3-O4 64°; O2-C3-O4-H14 59°; O2-C3-C5-S6 -48°; C3-C5-S6-H17 179°; O2-C3-C7-F8 51°", "relative_energy_kcal_per_mol": 4.24}

## CP(C)c1cncc(Br)c1

{"conformer": "1", "shape": "C1-P2-C4-C5 130°", "relative_energy_kcal_per_mol": 0.00}
{"conformer": "2", "shape": "C1-P2-C4-C5 9°", "relative_energy_kcal_per_mol": 0.26}
{"conformer": "3", "shape": "C1-P2-C4-C5 -51°", "relative_energy_kcal_per_mol": 0.26}

## O=C(CC1CC1)c1cccc(Cl)c1

{"conformer": "1", "shape": "O1-C2-C3-C4 5°; C2-C3-C4-C5 158°; O1-C2-C7-C8 -2°", "relative_energy_kcal_per_mol": 0.00}
{"conformer": "2", "shape": "O1-C2-C3-C4 -103°; C2-C3-C4-C5 76°; O1-C2-C7-C8 5°", "relative_energy_kcal_per_mol": 0.05}
{"conformer": "3", "shape": "O1-C2-C3-C4 4°; C2-C3-C4-C5 159°; O1-C2-C7-C8 177°", "relative_energy_kcal_per_mol": 0.09}
{"conformer": "4", "shape": "O1-C2-C3-C4 -102°; C2-C3-C4-C5 145°; O1-C2-C7-C8 -176°", "relative_energy_kcal_per_mol": 0.16}